Conformers (computed, gas phase, atoms numbered as in the SMILES, hydrogens last, ±0.004 eV)

N[C@H]1CC[C@H](Cl)C[C@H]1F

| conformer | shape | energy above the lowest (eV) |
| --- | --- | --- |
| 1 | H10-N1-C2-C3 65°; N1 on C2 axial; Cl6 on C5 axial; F9 on C8 equatorial | 0.000 |
| 2 | H10-N1-C2-C3 54°; N1 on C2 equatorial; Cl6 on C5 equatorial; F9 on C8 axial | 0.010 |
| 3 | H10-N1-C2-C3 -180°; N1 on C2 axial; Cl6 on C5 axial; F9 on C8 equatorial | 0.067 |
| 4 | H10-N1-C2-C3 179°; N1 on C2 equatorial; Cl6 on C5 equatorial; F9 on C8 axial | 0.110 |
| 5 | H10-N1-C2-C3 -42°; N1 on C2 axial; Cl6 on C5 axial; F9 on C8 equatorial | 0.194 |

N[C@H]1CC[C@H](Cl)C[C@@H]1F

| conformer | shape | energy above the lowest (eV) |
| --- | --- | --- |
| 1 | H10-N1-C2-C3 64°; N1 on C2 equatorial; Cl6 on C5 equatorial; F9 on C8 equatorial | 0.000 |
| 2 | H10-N1-C2-C3 -54°; N1 on C2 equatorial; Cl6 on C5 equatorial; F9 on C8 equatorial | 0.137 |
| 3 | H10-N1-C2-C3 55°; N1 on C2 axial; Cl6 on C5 axial; F9 on C8 axial | 0.140 |
| 4 | H10-N1-C2-C3 70°; N1 on C2 axial; Cl6 on C5 axial; F9 on C8 axial | 0.200 |
| 5 | H10-N1-C2-C3 59° | 0.293 |